Conformers (calculated, isolated molecules, atoms numbered as in the SMILES, hydrogens last, ±0.4 kJ/mol)

COC(=O)C[SiH2]CN

conformer: shape, energy above the lowest (kJ/mol)
- 1: C1-O2-C3-O4 -2°; O2-C3-C5-Si6 -92°; C3-C5-Si6-C7 -60°; C5-Si6-C7-N8 65°; Si6-C7-N8-H18 172°; hydrogen bond N8-H···O4 2.19 Å, 0.0
- 2: C1-O2-C3-O4 -1°; O2-C3-C5-Si6 -109°; C3-C5-Si6-C7 -76°; C5-Si6-C7-N8 -68°; Si6-C7-N8-H18 -72°, 3.4
- 3: C1-O2-C3-O4 6°; O2-C3-C5-Si6 99°; C3-C5-Si6-C7 -50°; C5-Si6-C7-N8 67°; Si6-C7-N8-H18 60°, 3.9
- 4: C1-O2-C3-O4 0°; O2-C3-C5-Si6 96°; C3-C5-Si6-C7 46°; C5-Si6-C7-N8 50°; Si6-C7-N8-H18 -65°, 4.1
- 5: C1-O2-C3-O4 2°; O2-C3-C5-Si6 92°; C3-C5-Si6-C7 -73°; C5-Si6-C7-N8 61°; Si6-C7-N8-H18 174°, 5.0

19
COC(=O)C[SiH2]CN conformer 1, 0.0 kJ/mol
C -0.1615 -3.0432 0.2348
O 0.7135 -1.9995 -0.2088
C 0.0966 -0.9803 -0.8238
O -1.0947 -0.9595 -1.0318
C 1.0453 0.1175 -1.1665
Si 1.1523 1.4359 0.1853
C -0.5015 2.2570 0.4999
N -1.4713 1.2960 1.0401
H -0.8930 -2.6463 0.9338
H 0.4787 -3.7704 0.7202
H -0.6788 -3.4881 -0.6107
H 0.6990 0.5983 -2.0805
H 2.0451 -0.2852 -1.3222
H 2.1198 2.4453 -0.2966
H 1.6615 0.8120 1.4205
H -0.3208 3.0278 1.2533
H -0.8377 2.7833 -0.4032
H -2.3151 1.7721 1.3278
H -1.7373 0.6274 0.3284

19
COC(=O)C[SiH2]CN conformer 2, 3.4 kJ/mol
C -0.0590 1.0528 3.3318
O -0.2548 -0.0688 2.4646
C -0.5386 0.2581 1.1913
O -0.6414 1.4015 0.8145
C -0.6497 -0.9442 0.3163
Si 0.8279 -1.0176 -0.8507
C 0.5697 0.2484 -2.2041
N -0.5634 -0.2071 -3.0254
H 0.7970 1.6368 3.0038
H -0.9407 1.6876 3.3360
H 0.1177 0.6329 4.3150
H -0.7383 -1.8507 0.9091
H -1.5232 -0.8311 -0.3267
H 2.0733 -0.7614 -0.0954
H 0.8955 -2.3691 -1.4487
H 1.4887 0.4456 -2.7668
H 0.2864 1.1798 -1.7103
H -0.2938 -1.0069 -3.5820
H -0.8531 0.5134 -3.6722

19
COC(=O)C[SiH2]CN conformer 3, 3.9 kJ/mol
C -2.5460 0.8505 -0.3185
O -1.5646 -0.0463 -0.8457
C -1.1084 -0.9428 0.0447
O -1.5607 -1.0710 1.1549
C 0.0398 -1.7236 -0.5102
Si 1.6818 -1.0400 0.1069
C 1.7835 0.8168 -0.1313
N 0.8149 1.4853 0.7491
H -2.8096 1.5087 -1.1389
H -3.4170 0.3009 0.0282
H -2.1163 1.4130 0.5062
H -0.0440 -2.7549 -0.1704
H 0.0267 -1.6970 -1.5984
H 2.7712 -1.7042 -0.6390
H 1.8241 -1.3384 1.5472
H 1.5165 1.0398 -1.1670
H 2.8206 1.1477 0.0046
H 1.0032 1.2654 1.7185
H 0.8841 2.4901 0.6592

19
COC(=O)C[SiH2]CN conformer 4, 4.1 kJ/mol
C -2.3080 -2.0876 -0.3366
O -1.6095 -1.0388 -1.0187
C -0.3158 -0.9208 -0.6799
O 0.2227 -1.6432 0.1264
C 0.3428 0.2261 -1.3677
Si 0.3609 1.7624 -0.2627
C 0.9266 1.2838 1.4627
N 2.1688 0.4938 1.5084
H -2.3024 -1.9097 0.7356
H -1.8401 -3.0470 -0.5398
H -3.3194 -2.0626 -0.7246
H 1.3767 -0.0490 -1.5698
H -0.1609 0.4606 -2.3032
H -0.9861 2.3739 -0.2541
H 1.3176 2.7124 -0.8717
H 1.0531 2.1805 2.0730
H 0.1447 0.7029 1.9555
H 2.0147 -0.4004 1.0578
H 2.9136 0.9627 1.0092

COC(=O)C[SiH2]c1ccc(C#N)cc1

- 1: C1-O2-C3-O4 2°; O2-C3-C5-Si6 103°; C3-C5-Si6-C7 -41°; C5-Si6-C7-C8 83°, 0.0
- 2: C1-O2-C3-O4 0°; O2-C3-C5-Si6 75°; C3-C5-Si6-C7 49°; C5-Si6-C7-C8 -158°, 2.4
- 3: C1-O2-C3-O4 0°; O2-C3-C5-Si6 -65°; C3-C5-Si6-C7 -41°; C5-Si6-C7-C8 86°, 2.9
- 4: C1-O2-C3-O4 0°; O2-C3-C5-Si6 -170°; C3-C5-Si6-C7 63°; C5-Si6-C7-C8 99°, 3.5
- 5: C1-O2-C3-O4 0°; O2-C3-C5-Si6 160°; C3-C5-Si6-C7 76°; C5-Si6-C7-C8 107°, 3.6

COC(=O)C[SiH2]c1ccccc1

- 1: C1-O2-C3-O4 3°; O2-C3-C5-Si6 101°; C3-C5-Si6-C7 -41°; C5-Si6-C7-C8 -94°, 0.0
- 2: C1-O2-C3-O4 -3°; O2-C3-C5-Si6 -104°; C3-C5-Si6-C7 45°; C5-Si6-C7-C8 97°, 0.0
- 3: C1-O2-C3-O4 -1°; O2-C3-C5-Si6 -65°; C3-C5-Si6-C7 -38°; C5-Si6-C7-C8 88°, 2.5
- 4: C1-O2-C3-O4 1°; O2-C3-C5-Si6 71°; C3-C5-Si6-C7 47°; C5-Si6-C7-C8 28°, 2.7
- 5: C1-O2-C3-O4 1°; O2-C3-C5-Si6 92°; C3-C5-Si6-C7 -174°; C5-Si6-C7-C8 69°, 4.4

COC(=O)C[SiH2]c1ccco1

- 1: C1-O2-C3-O4 1°; O2-C3-C5-Si6 86°; C3-C5-Si6-C7 66°; C5-Si6-C7-C8 -13°, 0.0
- 2: C1-O2-C3-O4 2°; O2-C3-C5-Si6 67°; C3-C5-Si6-C7 43°; C5-Si6-C7-C8 115°, 2.1
- 3: C1-O2-C3-O4 1°; O2-C3-C5-Si6 69°; C3-C5-Si6-C7 43°; C5-Si6-C7-C8 -111°, 2.4
- 4: C1-O2-C3-O4 0°; O2-C3-C5-Si6 -74°; C3-C5-Si6-C7 -46°; C5-Si6-C7-C8 115°, 2.5
- 5: C1-O2-C3-O4 0°; O2-C3-C5-Si6 82°; C3-C5-Si6-C7 54°; C5-Si6-C7-C8 -116°, 2.7

COCC[SiH2]C(=O)O

- 1: C1-O2-C3-C4 171°; O2-C3-C4-Si5 -40°; C3-C4-Si5-C6 -41°; C4-Si5-C6-O7 -26°; Si5-C6-O8-H18 178°, 0.0
- 2: C1-O2-C3-C4 -177°; O2-C3-C4-Si5 56°; C3-C4-Si5-C6 -78°; C4-Si5-C6-O7 -149°; Si5-C6-O8-H18 3°; hydrogen bond O8-H···O2 1.78 Å, 1.0
- 3: C1-O2-C3-C4 177°; O2-C3-C4-Si5 -46°; C3-C4-Si5-C6 -158°; C4-Si5-C6-O7 11°; Si5-C6-O8-H18 -179°, 3.1
- 4: C1-O2-C3-C4 -82°; O2-C3-C4-Si5 -49°; C3-C4-Si5-C6 80°; C4-Si5-C6-O7 36°; Si5-C6-O8-H18 -178°, 4.6
- 5: C1-O2-C3-C4 -178°; O2-C3-C4-Si5 -179°; C3-C4-Si5-C6 -65°; C4-Si5-C6-O7 1°; Si5-C6-O8-H18 179°, 6.2

18
COCC[SiH2]C(=O)O conformer 1, 0.0 kJ/mol
C -2.0303 0.6955 0.9811
O -0.8408 0.9423 0.2645
C 0.3057 0.8223 1.0909
C 1.5201 0.8754 0.1810
Si 1.2016 -0.0852 -1.3930
C 0.2635 -1.6864 -0.9265
O 0.3289 -2.2129 0.1609
O -0.4795 -2.2162 -1.9245
H -2.0340 -0.3203 1.3863
H -2.1457 1.4056 1.8045
H -2.8580 0.8136 0.2883
H 0.2747 -0.1359 1.6166
H 0.3116 1.6272 1.8334
H 2.3918 0.4700 0.6955
H 1.7540 1.9063 -0.0922
H 2.4753 -0.5344 -1.9930
H 0.4382 0.6585 -2.4043
H -0.8772 -3.0253 -1.5695

18
COCC[SiH2]C(=O)O conformer 2, 1.0 kJ/mol
C -0.1261 2.4732 -0.1997
O -0.1464 1.0693 -0.3762
C -1.2472 0.4547 0.2783
C -1.1424 -1.0436 0.0832
Si 0.4889 -1.7774 0.6651
C 1.9372 -1.4947 -0.5602
O 2.8219 -2.3119 -0.6248
O 1.9645 -0.3932 -1.3336
H -0.0356 2.7264 0.8586
H -1.0368 2.9228 -0.6007
H 0.7343 2.8560 -0.7394
H -2.1769 0.8537 -0.1390
H -1.2163 0.7091 1.3434
H -1.9444 -1.5270 0.6459
H -1.3049 -1.2948 -0.9670
H 0.8602 -1.1589 1.9546
H 0.3648 -3.2348 0.8137
H 1.2052 0.1710 -1.1022

18
COCC[SiH2]C(=O)O conformer 3, 3.1 kJ/mol
C 0.4304 -3.0510 0.2170
O 0.4924 -1.6597 0.4351
C 0.9000 -0.9591 -0.7255
C 0.8626 0.5184 -0.3932
Si -0.7303 0.9515 0.4780
C -0.9845 2.8349 0.2129
O -0.3406 3.5081 -0.5572
O -1.9815 3.3692 0.9577
H 0.1171 -3.5130 1.1483
H -0.2919 -3.2933 -0.5684
H 1.4090 -3.4460 -0.0707
H 1.9003 -1.2889 -1.0265
H 0.2113 -1.1844 -1.5491
H 0.9408 1.1221 -1.2985
H 1.7054 0.7862 0.2459
H -0.7259 0.7065 1.9272
H -1.8874 0.2903 -0.1556
H -2.0270 4.3081 0.7226

18
COCC[SiH2]C(=O)O conformer 4, 4.6 kJ/mol
C 1.7701 -1.0626 -0.3181
O 1.0662 -0.0604 -1.0281
C 1.1402 1.2066 -0.4006
C 0.1230 1.3420 0.7294
Si -1.5704 0.8017 0.1601
C -1.6437 -1.1068 0.2211
O -1.0967 -1.7567 1.0825
O -2.3799 -1.6892 -0.7497
H 1.3493 -1.2321 0.6745
H 2.8264 -0.7944 -0.2274
H 1.6819 -1.9789 -0.8944
H 0.9259 1.9368 -1.1806
H 2.1590 1.3840 -0.0414
H 0.4074 0.7376 1.5933
H 0.0834 2.3800 1.0680
H -2.6199 1.2561 1.0936
H -1.8712 1.2794 -1.2004
H -2.3511 -2.6431 -0.5819

COCC[SiH2]CC(C)=O

- 1: C1-O2-C3-C4 -179°; O2-C3-C4-Si5 -52°; C3-C4-Si5-C6 71°; C4-Si5-C6-C7 39°; Si5-C6-C7-C8 -134°, 0.0
- 2: C1-O2-C3-C4 178°; O2-C3-C4-Si5 -49°; C3-C4-Si5-C6 -158°; C4-Si5-C6-C7 64°; Si5-C6-C7-C8 95°, 0.4
- 3: C1-O2-C3-C4 -180°; O2-C3-C4-Si5 -51°; C3-C4-Si5-C6 81°; C4-Si5-C6-C7 178°; Si5-C6-C7-C8 90°, 2.3
- 4: C1-O2-C3-C4 177°; O2-C3-C4-Si5 174°; C3-C4-Si5-C6 53°; C4-Si5-C6-C7 54°; Si5-C6-C7-C8 90°, 2.4
- 5: C1-O2-C3-C4 174°; O2-C3-C4-Si5 -73°; C3-C4-Si5-C6 33°; C4-Si5-C6-C7 -91°; Si5-C6-C7-C8 -96°, 4.6